A relaxed molecule, calculated positions (Å). Atoms in the order of the SMILES, hydrogens last

## C=CC/C=C\c1ccc(C(F)(F)F)cc1

Bonds of each atom but hydrogen, with their lengths:
C1: C2 1.331, H16 1.082, H17 1.081
C2: C1 1.331, C3 1.505, H18 1.084
C3: C2 1.505, C4 1.497, H19 1.094, H20 1.093
C4: C3 1.497, C5 1.339, H21 1.083
C5: C4 1.339, C6 1.472, H22 1.084
C6: C5 1.472, C7 1.399, C15 1.398
C7: C6 1.399, C8 1.386, H23 1.081
C8: C7 1.386, C9 1.391, H24 1.081
C9: C8 1.391, C10 1.497, C14 1.389
C10: C9 1.497, F11 1.338, F12 1.343, F13 1.337
F11: C10 1.338
F12: C10 1.343
F13: C10 1.337
C14: C9 1.389, C15 1.389, H25 1.081
C15: C6 1.398, C14 1.389, H26 1.081

Angles: C1–C2–C3 125°, C2–C3–C4 115°, C3–C4–C5 127°, C4–C5–C6 127°, C5–C6–C7 119°, C5–C6–C15 122°, C7–C6–C15 118°, C6–C7–C8 121°, C7–C8–C9 120°, C8–C9–C10 120°, C8–C9–C14 120°, C10–C9–C14 120°, C9–C10–F11 112°, C9–C10–F12 112°, C9–C10–F13 112°, F11–C10–F12 107°, F11–C10–F13 107°, F12–C10–F13 107°, C9–C14–C15 120°, C6–C15–C14 121°

C1: at (2.152, -2.973, -0.691)
C2: at (2.259, -2.478, 0.540)
C3: at (1.107, -2.063, 1.415)
C4: at (-0.244, -2.438, 0.889)
C5: at (-1.142, -1.626, 0.317)
C6: at (-0.985, -0.192, 0.024)
C7: at (-2.089, 0.655, 0.169)
C8: at (-1.990, 2.011, -0.100)
C9: at (-0.779, 2.539, -0.535)
C10: at (-0.656, 4.011, -0.781)
F11: at (-1.801, 4.544, -1.224)
F12: at (-0.332, 4.675, 0.341)
F13: at (0.290, 4.294, -1.683)
C14: at (0.323, 1.711, -0.706)
C15: at (0.218, 0.353, -0.433)
H16: at (1.188, -3.120, -1.160)
H17: at (3.031, -3.244, -1.259)
H18: at (3.244, -2.346, 0.972)
H19: at (1.240, -2.533, 2.394)
H20: at (1.164, -0.986, 1.591)
H21: at (-0.526, -3.476, 1.016)
H22: at (-2.108, -2.046, 0.061)
H23: at (-3.032, 0.242, 0.500)
H24: at (-2.850, 2.655, 0.017)
H25: at (1.256, 2.120, -1.067)
H26: at (1.067, -0.293, -0.608)